# Calculated reaction thermochemistry (gas phase, 298.15 K, ±0.5 kcal/mol)

reaction	reaction enthalpy (kcal/mol)	ΔG (kcal/mol)
[N-]=[N+]=NCCO ⇌ C=CN=[N+]=[N-] + O	6.7	-4.1
[N-]=[N+]=NCCO + ClCl ⇌ [N-]=[N+]=NC(Cl)CO + Cl	-30.8	-30.2
[N-]=[N+]=NCCO + C ⇌ CCO + CN=[N+]=[N-]	5.3	3.0
[N-]=[N+]=NCCO ⇌ [N-]=[N+]=NCC=O + [H][H]	20.4	11.9
[N-]=[N+]=NCCl + ClCl ⇌ [N-]=[N+]=NC(Cl)Cl + Cl	-26.6	-26.0
[N-]=[N+]=NCCl + C#C ⇌ ClCn1ccnn1	-63.8	-51.3
[N-]=[N+]=NCCl + [H][H] ⇌ NCCl + N#N	-82.0	-83.6
[N-]=[N+]=NCCl + O ⇌ [N-]=[N+]=NCO + Cl	1.4	2.0
[N-]=[N+]=NCN + ClCl ⇌ [N-]=[N+]=NC(N)Cl + Cl	-32.4	-31.7
[N-]=[N+]=NCN + C#C ⇌ NCn1ccnn1	-65.9	-53.3
[N-]=[N+]=NCN + [H][H] ⇌ NCN + N#N	-76.5	-77.5
[N-]=[N+]=NC[SiH3] + ClCl ⇌ [N-]=[N+]=NC([SiH3])Cl + Cl	-28.8	-28.3
[N-]=[N+]=NC[SiH3] + C#C ⇌ [SiH3]Cn1ccnn1	-66.1	-53.5
[N-]=[N+]=NC[SiH3] + [H][H] ⇌ NC[SiH3] + N#N	-76.3	-77.9
[N-]=[N+]=NCc1ccco1 + C#C ⇌ c1coc(Cn2ccnn2)c1	-65.8	-53.1
[N-]=[N+]=NCc1ccco1 + [H][H] ⇌ NCc1ccco1 + N#N	-77.4	-79.3
[N-]=[N+]=NCc1ccco1 + O[N+](=O)[O-] ⇌ [N-]=[N+]=NCc1cc([N+](=O)[O-])co1 + O	-26.3	-24.8
[N-]=[N+]=NCc1ccco1 + ClCl ⇌ [N-]=[N+]=NCc1ccc(Cl)o1 + Cl	-26.3	-25.7
[N-]=[N+]=NCc1cccs1 + ClCl ⇌ [N-]=[N+]=NC(Cl)c1cccs1 + Cl	-28.4	-27.5
[N-]=[N+]=NCc1cccs1 + ClCl ⇌ [N-]=[N+]=NCc1ccc(Cl)s1 + Cl	-25.2	-24.7
[N-]=[N+]=NCc1cccs1 + O[N+](=O)[O-] ⇌ [N-]=[N+]=NCc1ccc([N+](=O)[O-])s1 + O	-25.6	-24.1
[N-]=[N+]=NCc1cccs1 + O[N+](=O)[O-] ⇌ [N-]=[N+]=NCc1cc([N+](=O)[O-])cs1 + O	-28.2	-26.7